## Calculated conformers (gas phase, atoms numbered as in the SMILES, hydrogens last, ±0.1 kcal/mol)

### C=C/C=C(\Cl)C(=O)CCl

conformer: shape, energy above the lowest (kcal/mol)
1: C1-C2-C3-C4 -180°; C3-C4-C6-O7 0°; C4-C6-C8-Cl9 180°, 0.00
2: C1-C2-C3-C4 -179°; C3-C4-C6-O7 13°; C4-C6-C8-Cl9 69°, 0.09
3: C1-C2-C3-C4 -179°; C3-C4-C6-O7 178°; C4-C6-C8-Cl9 -72°, 0.61
4: C1-C2-C3-C4 -180°; C3-C4-C6-O7 180°; C4-C6-C8-Cl9 -180°, 1.73
5: C1-C2-C3-C4 18°; C3-C4-C6-O7 -8°; C4-C6-C8-Cl9 -72°, 4.11

15
C=C/C=C(\Cl)C(=O)CCl conformer 1, 0.00 kcal/mol
C -3.31 -0.25 0.21
C -2.08 0.02 0.69
C -0.91 -0.13 -0.14
C 0.36 0.11 0.24
Cl 0.75 0.65 1.84
C 1.49 -0.08 -0.72
O 1.27 -0.46 -1.85
C 2.88 0.21 -0.20
Cl 4.12 -0.06 -1.43
H -4.19 -0.14 0.83
H -3.45 -0.58 -0.81
H -1.95 0.35 1.71
H -1.03 -0.46 -1.16
H 2.94 1.25 0.13
H 3.10 -0.42 0.66

15
C=C/C=C(\Cl)C(=O)CCl conformer 2, 0.09 kcal/mol
C -1.98 0.89 2.48
C -1.71 0.44 1.25
C -0.37 0.16 0.81
C 0.00 -0.28 -0.41
Cl -1.15 -0.60 -1.65
C 1.44 -0.53 -0.71
O 2.26 -0.56 0.18
C 1.87 -0.71 -2.15
Cl 1.69 0.85 -3.00
H -1.18 1.06 3.19
H -2.98 1.11 2.80
H -2.52 0.28 0.54
H 0.44 0.31 1.51
H 2.92 -0.98 -2.17
H 1.26 -1.44 -2.67

15
C=C/C=C(\Cl)C(=O)CCl conformer 3, 0.61 kcal/mol
C -1.94 0.01 -2.21
C -1.24 0.79 -1.38
C -0.33 0.23 -0.40
C 0.40 0.93 0.49
Cl 0.31 2.65 0.58
C 1.34 0.31 1.46
O 1.99 0.97 2.23
C 1.49 -1.21 1.45
Cl 0.04 -2.01 2.11
H -1.85 -1.07 -2.18
H -2.62 0.43 -2.93
H -1.34 1.86 -1.41
H -0.24 -0.85 -0.38
H 2.32 -1.45 2.11
H 1.66 -1.60 0.45

15
C=C/C=C(\Cl)C(=O)CCl conformer 4, 1.73 kcal/mol
C -1.64 1.74 -1.76
C -0.96 0.59 -1.70
C -0.28 0.17 -0.50
C 0.43 -0.97 -0.34
Cl 0.62 -2.09 -1.63
C 1.11 -1.35 0.93
O 1.73 -2.38 1.02
C 0.97 -0.37 2.08
Cl 1.83 -0.92 3.52
H -1.71 2.40 -0.91
H -2.15 2.05 -2.66
H -0.91 -0.06 -2.56
H -0.35 0.83 0.36
H -0.07 -0.24 2.34
H 1.38 0.60 1.80

### C=C/C=C(/Cl)C(=O)OC

1: C1-C2-C3-C4 -180°; C3-C4-C6-O7 0°; C4-C6-O8-C9 180°, 0.00
2: C1-C2-C3-C4 180°; C3-C4-C6-O7 -179°; C4-C6-O8-C9 -179°, 1.41
3: C1-C2-C3-C4 43°; C3-C4-C6-O7 -118°; C4-C6-O8-C9 -177°, 5.78
4: C1-C2-C3-C4 45°; C3-C4-C6-O7 61°; C4-C6-O8-C9 -178°, 6.16

16
C=C/C=C(/Cl)C(=O)OC conformer 1, 0.00 kcal/mol
C -1.66 -2.99 0.26
C -1.12 -1.77 0.20
C 0.23 -1.58 -0.27
C 0.92 -0.43 -0.39
Cl 2.54 -0.49 -0.99
C 0.39 0.91 -0.03
O -0.72 1.10 0.41
O 1.27 1.89 -0.24
C 0.79 3.20 0.09
H -1.10 -3.87 -0.05
H -2.67 -3.15 0.61
H -1.68 -0.90 0.51
H 0.76 -2.48 -0.57
H 0.52 3.25 1.14
H 1.62 3.87 -0.13
H -0.08 3.44 -0.52

16
C=C/C=C(/Cl)C(=O)OC conformer 2, 1.41 kcal/mol
C 0.15 -2.89 0.90
C 0.09 -1.62 0.50
C 0.56 -1.25 -0.82
C 0.58 -0.04 -1.41
Cl 1.21 0.07 -3.02
C 0.13 1.28 -0.88
O 0.19 2.31 -1.51
O -0.35 1.20 0.37
C -0.80 2.45 0.89
H 0.53 -3.67 0.26
H -0.19 -3.19 1.89
H -0.29 -0.85 1.16
H 0.94 -2.06 -1.42
H 0.02 3.17 0.93
H -1.60 2.86 0.28
H -1.16 2.23 1.89

16
C=C/C=C(/Cl)C(=O)OC conformer 3, 5.78 kcal/mol
C -1.48 1.26 -0.67
C -0.36 1.38 -1.38
C 0.98 1.50 -0.81
C 1.43 0.77 0.22
Cl 2.99 1.05 0.90
C 0.66 -0.31 0.92
O 0.35 -0.27 2.08
O 0.38 -1.31 0.09
C -0.42 -2.35 0.68
H -2.44 1.18 -1.16
H -1.47 1.27 0.41
H -0.42 1.43 -2.47
H 1.65 2.23 -1.24
H -1.37 -1.94 1.03
H -0.58 -3.07 -0.11
H 0.11 -2.80 1.51

16
C=C/C=C(/Cl)C(=O)OC conformer 4, 6.16 kcal/mol
C -1.04 0.78 1.79
C -1.89 -0.09 1.25
C -2.00 -0.35 -0.19
C -0.96 -0.51 -1.01
Cl -1.18 -0.72 -2.71
C 0.47 -0.60 -0.57
O 0.91 -1.44 0.17
O 1.21 0.37 -1.12
C 2.60 0.32 -0.79
H -0.37 1.37 1.18
H -1.00 0.93 2.86
H -2.58 -0.63 1.89
H -2.99 -0.40 -0.62
H 2.73 0.43 0.29
H 3.05 1.15 -1.31
H 3.03 -0.62 -1.11

### C=C/C=C(\Cl)C(=O)OC

1: C1-C2-C3-C4 180°; C3-C4-C6-O7 0°; C4-C6-O8-C9 180°, 0.00
2: C1-C2-C3-C4 -180°; C3-C4-C6-O7 -179°; C4-C6-O8-C9 -180°, 0.43
3: C1-C2-C3-C4 -11°; C3-C4-C6-O7 -1°; C4-C6-O8-C9 -180°, 3.99
4: C1-C2-C3-C4 10°; C3-C4-C6-O7 -176°; C4-C6-O8-C9 -180°, 4.44

16
C=C/C=C(\Cl)C(=O)OC conformer 1, 0.00 kcal/mol
C 0.94 0.29 -3.56
C 1.10 -0.28 -2.35
C 0.30 0.11 -1.21
C 0.39 -0.40 0.02
Cl 1.50 -1.65 0.43
C -0.51 0.12 1.10
O -1.32 0.99 0.90
O -0.31 -0.47 2.27
C -1.16 0.01 3.32
H 1.54 -0.01 -4.40
H 0.20 1.07 -3.71
H 1.84 -1.05 -2.21
H -0.44 0.89 -1.34
H -2.20 -0.14 3.06
H -0.89 -0.57 4.20
H -0.98 1.07 3.49

16
C=C/C=C(\Cl)C(=O)OC conformer 2, 0.43 kcal/mol
C 2.89 1.53 -0.93
C 1.73 1.76 -0.29
C 0.74 0.72 -0.13
C -0.45 0.85 0.50
Cl -0.95 2.33 1.22
C -1.43 -0.25 0.62
O -2.50 -0.16 1.16
O -0.98 -1.38 0.05
C -1.90 -2.48 0.14
H 3.62 2.31 -1.04
H 3.11 0.56 -1.35
H 1.52 2.73 0.13
H 0.95 -0.26 -0.54
H -1.41 -3.31 -0.36
H -2.83 -2.23 -0.35
H -2.10 -2.73 1.18

16
C=C/C=C(\Cl)C(=O)OC conformer 3, 3.99 kcal/mol
C -2.20 0.09 2.65
C -2.01 -0.79 1.65
C -1.00 -0.78 0.61
C -0.13 0.17 0.22
Cl -0.00 1.72 0.95
C 0.77 -0.12 -0.93
O 0.77 -1.18 -1.52
O 1.57 0.90 -1.23
C 2.45 0.65 -2.34
H -1.59 0.96 2.79
H -3.00 -0.08 3.36
H -2.67 -1.65 1.61
H -0.94 -1.68 0.00
H 3.09 -0.20 -2.13
H 1.87 0.44 -3.24
H 3.03 1.56 -2.45

16
C=C/C=C(\Cl)C(=O)OC conformer 4, 4.44 kcal/mol
C 0.53 -2.99 1.56
C 1.03 -1.75 1.44
C 0.55 -0.64 0.64
C -0.60 -0.48 -0.05
Cl -1.84 -1.65 -0.16
C -0.91 0.78 -0.80
O -1.94 0.99 -1.37
O 0.11 1.65 -0.76
C -0.15 2.87 -1.46
H 1.03 -3.70 2.21
H -0.35 -3.32 1.03
H 1.93 -1.52 2.00
H 1.20 0.22 0.59
H -0.99 3.39 -1.01
H 0.76 3.46 -1.36
H -0.36 2.67 -2.51

### C=C/C=C(/Cl)C(=O)Oc1ccccc1

1: C1-C2-C3-C4 -179°; C3-C4-C6-O7 -10°; C4-C6-O8-C9 180°; C6-O8-C9-C10 -78°, 0.00
2: C1-C2-C3-C4 -180°; C3-C4-C6-O7 173°; C4-C6-O8-C9 179°; C6-O8-C9-C10 -61°, 1.21
3: C1-C2-C3-C4 180°; C3-C4-C6-O7 -172°; C4-C6-O8-C9 -179°; C6-O8-C9-C10 83°, 1.28
4: C1-C2-C3-C4 -176°; C3-C4-C6-O7 -47°; C4-C6-O8-C9 -29°; C6-O8-C9-C10 -49°, 4.48

### C=C/C=C(\Cl)C(=O)Oc1ccccc1

1: C1-C2-C3-C4 -179°; C3-C4-C6-O7 1°; C4-C6-O8-C9 180°; C6-O8-C9-C10 -125°, 0.00
2: C1-C2-C3-C4 180°; C3-C4-C6-O7 0°; C4-C6-O8-C9 -180°; C6-O8-C9-C10 -91°, 0.10
3: C1-C2-C3-C4 -180°; C3-C4-C6-O7 -178°; C4-C6-O8-C9 -179°; C6-O8-C9-C10 -112°, 0.27

### C=C/C=C(/Cl)C(=O)[S@](C)=O

1: C1-C2-C3-C4 179°; C3-C4-C6-O7 37°; C4-C6-S8-C9 156°, 0.00
2: C1-C2-C3-C4 180°; C3-C4-C6-O7 39°; C4-C6-S8-C9 152°, 0.02
3: C1-C2-C3-C4 -179°; C3-C4-C6-O7 -50°; C4-C6-S8-C9 108°, 0.56
4: C1-C2-C3-C4 179°; C3-C4-C6-O7 -135°; C4-C6-S8-C9 127°, 0.87

17
C=C/C=C(/Cl)C(=O)[S@](C)=O conformer 1, 0.00 kcal/mol
C 2.50 -1.67 1.70
C 1.45 -1.20 1.02
C 0.32 -0.59 1.70
C -0.77 -0.08 1.11
Cl -2.03 0.62 2.06
C -1.00 -0.05 -0.35
O -0.67 -0.93 -1.11
S -1.85 1.49 -0.98
C -1.20 1.34 -2.64
O -1.17 2.64 -0.33
H 2.53 -1.62 2.78
H 3.34 -2.11 1.19
H 1.42 -1.26 -0.06
H 0.38 -0.53 2.78
H -1.56 0.41 -3.08
H -1.57 2.20 -3.18
H -0.11 1.35 -2.60

17
C=C/C=C(/Cl)C(=O)[S@](C)=O conformer 2, 0.02 kcal/mol
C 2.27 -2.51 -0.50
C 1.39 -1.51 -0.51
C -0.04 -1.76 -0.43
C -1.01 -0.83 -0.43
Cl -2.67 -1.28 -0.33
C -0.76 0.63 -0.50
O 0.09 1.15 -1.18
S -1.88 1.66 0.59
C -0.68 2.98 0.80
O -1.99 0.95 1.89
H 1.95 -3.54 -0.45
H 3.33 -2.33 -0.56
H 1.73 -0.48 -0.58
H -0.35 -2.80 -0.35
H -1.16 3.73 1.41
H -0.42 3.38 -0.18
H 0.20 2.58 1.30

17
C=C/C=C(/Cl)C(=O)[S@](C)=O conformer 3, 0.56 kcal/mol
C 0.17 2.56 2.64
C 0.18 1.49 1.83
C 0.28 1.64 0.39
C 0.28 0.63 -0.50
Cl 0.41 0.91 -2.19
C 0.16 -0.80 -0.11
O 0.83 -1.35 0.72
S -1.22 -1.80 -0.87
C -0.10 -2.73 -1.94
O -2.08 -0.95 -1.72
H 0.24 3.56 2.24
H 0.10 2.44 3.71
H 0.12 0.49 2.24
H 0.34 2.65 -0.01
H 0.66 -3.20 -1.32
H -0.72 -3.48 -2.43
H 0.33 -2.05 -2.67

17
C=C/C=C(/Cl)C(=O)[S@](C)=O conformer 4, 0.87 kcal/mol
C 0.83 -1.79 -2.62
C 0.59 -1.25 -1.42
C -0.73 -1.32 -0.82
C -1.09 -0.84 0.39
Cl -2.68 -1.13 0.99
C -0.22 -0.11 1.35
O -0.18 -0.33 2.53
S 0.84 1.27 0.67
C 0.21 2.45 1.87
O 0.35 1.68 -0.66
H 0.04 -2.28 -3.18
H 1.81 -1.75 -3.07
H 1.40 -0.78 -0.88
H -1.48 -1.86 -1.38
H 0.77 3.37 1.69
H 0.38 2.07 2.87
H -0.85 2.61 1.67